## Binding of pairs of molecules (computed, gas phase, best geometry found, against the relaxed molecules far apart, ±0.4 kJ/mol)

pair	energy gained on contact (kJ/mol)
Cc1ccccc1 (toluene) with NN (hydrazine)	18.3
F[C@@H]1COCO1 with CSC (dimethyl sulfide)	20.0